Heats of reaction, calculated (isolated molecules, 298.15 K, ±2 to 5 kJ/mol):

| reaction | type | reaction enthalpy (kJ/mol) | ΔG (kJ/mol) |
| --- | --- | --- | --- |
| O=C(Cc1cccs1)ON=Cc1ccco1 + O[N+](=O)[O-] ⇌ O=C(Cc1cccs1)ON=Cc1occc1[N+](=O)[O-] + O | nitration of the aromatic ring with nitric acid | -97.0 | -90.1 |
| O=C(Cc1cccs1)ON=Cc1ccco1 + ClCl ⇌ O=C(Cc1cccs1)ON=Cc1ccc(Cl)o1 + Cl | chlorination of the aromatic ring | -101.9 | -99.4 |
| O=C(Cc1cccs1)ON=Cc1ccco1 + [H][H] ⇌ O=C(Cc1cccs1)ONCc1ccco1 | hydrogenation of the C=N bond | -66.8 | -30.5 |
| O=C(Cc1cccs1)ON=Cc1ccco1 + ClCl ⇌ O=C(Cc1cccs1)ON=Cc1occc1Cl + Cl | chlorination of the aromatic ring | -100.4 | -98.0 |
| O=C(Cc1cccs1)ON=Cc1ccco1 + C ⇌ C=NOC(=O)Cc1cccs1 + Cc1ccco1 | exchange of groups with methane | 37.5 | 21.7 |
| O=C(Cc1cccs1)ON=Cc1ccco1 + ClCl ⇌ O=C(ON=Cc1ccco1)C(Cl)c1cccs1 + Cl | chlorination of a saturated carbon | -98.8 | -96.0 |
| O=C(Cc1cccs1)ON=Cc1ccco1 + C ⇌ CCc1cccs1 + O=CON=Cc1ccco1 | exchange of groups with methane | 29.1 | 15.2 |
| O=C(Cc1cccs1)ON=Cc1ccco1 + O[N+](=O)[O-] ⇌ O=C(Cc1ccc([N+](=O)[O-])s1)ON=Cc1ccco1 + O | nitration of the aromatic ring with nitric acid | -105.9 | -99.8 |
| CCOc1cncc(Oc2ccc3nc[nH]c3c2)c1S(N)(=O)=O + O[N+](=O)[O-] ⇌ CCOc1cnc([N+](=O)[O-])c(Oc2ccc3nc[nH]c3c2)c1S(N)(=O)=O + O | nitration of the aromatic ring with nitric acid | -96.7 | -92.1 |
| CCOc1cncc(Oc2ccc3nc[nH]c3c2)c1S(N)(=O)=O + ClCl ⇌ CCOc1cncc(Oc2ccc3nc(Cl)[nH]c3c2)c1S(N)(=O)=O + Cl | chlorination of the aromatic ring | -116.5 | -113.7 |
| CCOc1cncc(Oc2ccc3nc[nH]c3c2)c1S(N)(=O)=O + ClCl ⇌ CC(Cl)Oc1cncc(Oc2ccc3nc[nH]c3c2)c1S(N)(=O)=O + Cl | chlorination of a saturated carbon | -139.7 | -134.2 |
| CCOc1cncc(Oc2ccc3nc[nH]c3c2)c1S(N)(=O)=O + ClCl ⇌ CCOc1cncc(Oc2cc3[nH]cnc3cc2Cl)c1S(N)(=O)=O + Cl | chlorination of the aromatic ring | -114.8 | -111.8 |
| CCOc1cncc(Oc2ccc3nc[nH]c3c2)c1S(N)(=O)=O + ClCl ⇌ NS(=O)(=O)c1c(OCCCl)cncc1Oc1ccc2nc[nH]c2c1 + Cl | chlorination of a saturated carbon | -114.9 | -109.7 |
| CCOc1cncc(Oc2ccc3nc[nH]c3c2)c1S(N)(=O)=O + O[N+](=O)[O-] ⇌ CCOc1cncc(Oc2ccc3nc[nH]c3c2[N+](=O)[O-])c1S(N)(=O)=O + O | nitration of the aromatic ring with nitric acid | -122.1 | -111.5 |
| CCOc1cncc(Oc2ccc3nc[nH]c3c2)c1S(N)(=O)=O + C ⇌ CC + COc1cncc(Oc2ccc3nc[nH]c3c2)c1S(N)(=O)=O | exchange of groups with methane | 29.8 | 26.3 |
| C=CCC(C)(N)O + C=CC=C ⇌ CC(N)(O)CC1CC=CCC1 | Diels-Alder reaction with 1,3-butadiene | -154.6 | -92.9 |
| C=CCC(C)(N)O ⇌ C=CC=C(C)N + O | loss of water | 34.5 | -15.4 |
| C=CCC(C)(N)O + O ⇌ CC(O)CC(C)(N)O | addition of water to the C=C bond | -58.0 | -9.4 |
| C=CCC(C)(N)O + C ⇌ C=CCC(N)O + CC | exchange of groups with methane | 30.4 | 24.8 |
| C=CCC(C)(N)O + ClCl ⇌ C=CC(Cl)C(C)(N)O + Cl | chlorination of a saturated carbon | -129.0 | -125.7 |
| C=CCC(C)(N)O + Cl ⇌ CC(Cl)CC(C)(N)O | addition of hydrogen chloride to the C=C bond | -69.3 | -23.0 |
| C=CCC(C)(N)O + BrBr ⇌ CC(N)(O)CC(Br)CBr | addition of bromine to the C=C bond | -115.7 | -68.0 |
| C=CCC(C)(N)O + ClCl ⇌ C=CCC(N)(O)CCl + Cl | chlorination of a saturated carbon | -121.5 | -119.4 |
| C=CCc1nccc(-c2ccc(C)cc2)n1 + ClCl ⇌ C=CCc1ncc(Cl)c(-c2ccc(C)cc2)n1 + Cl | chlorination of the aromatic ring | -105.9 | -103.5 |
| C=CCc1nccc(-c2ccc(C)cc2)n1 + [H][H] ⇌ CCCc1nccc(-c2ccc(C)cc2)n1 | hydrogenation of the C=C bond | -129.0 | -93.1 |
| C=CCc1nccc(-c2ccc(C)cc2)n1 + BrBr ⇌ Cc1ccc(-c2ccnc(CC(Br)CBr)n2)cc1 | addition of bromine to the C=C bond | -129.3 | -77.4 |
| C=CCc1nccc(-c2ccc(C)cc2)n1 + C ⇌ C=CC + Cc1ccc(-c2ccnc(C)n2)cc1 | exchange of groups with methane | 7.8 | -3.7 |
| C=CCc1nccc(-c2ccc(C)cc2)n1 + Cl ⇌ Cc1ccc(-c2ccnc(CC(C)Cl)n2)cc1 | addition of hydrogen chloride to the C=C bond | -77.1 | -30.8 |
| C=CCc1nccc(-c2ccc(C)cc2)n1 + C=CC=C ⇌ Cc1ccc(-c2ccnc(CC3CC=CCC3)n2)cc1 | Diels-Alder reaction with 1,3-butadiene | -170.3 | -105.8 |
| C=CCc1nccc(-c2ccc(C)cc2)n1 + ClCl ⇌ C=CCc1nccc(-c2ccc(C)c(Cl)c2)n1 + Cl | chlorination of the aromatic ring | -125.7 | -120.2 |
| C=CCc1nccc(-c2ccc(C)cc2)n1 + O[N+](=O)[O-] ⇌ C=CCc1nc(-c2ccc(C)cc2)cc([N+](=O)[O-])n1 + O | nitration of the aromatic ring with nitric acid | -116.2 | -110.1 |
| CN(C)c1cccnc1N + ClCl ⇌ CN(C)c1c(Cl)ccnc1N + Cl | chlorination of the aromatic ring | -112.3 | -112.6 |
| CN(C)c1cccnc1N + ClCl ⇌ CN(C)c1ccc(Cl)nc1N + Cl | chlorination of the aromatic ring | -129.8 | -127.9 |
| CN(C)c1cccnc1N + ClCl ⇌ CN(CCl)c1cccnc1N + Cl | chlorination of a saturated carbon | -138.6 | -137.4 |
| CN(C)c1cccnc1N + O[N+](=O)[O-] ⇌ CN(C)c1ccc([N+](=O)[O-])nc1N + O | nitration of the aromatic ring with nitric acid | -127.9 | -122.5 |
| CN(C)c1cccnc1N + O[N+](=O)[O-] ⇌ CN(C)c1cc([N+](=O)[O-])cnc1N + O | nitration of the aromatic ring with nitric acid | -131.3 | -126.0 |
| CC1CC(CO)C(=O)O1 + ClCl ⇌ CC1OC(=O)C(CO)C1Cl + Cl | chlorination of a saturated carbon | -121.8 | -120.6 |
| CC1CC(CO)C(=O)O1 ⇌ C=C1CC(C)OC1=O + O | loss of water | 42.7 | -6.0 |
| CC1CC(CO)C(=O)O1 + C ⇌ CC1CC(C)C(=O)O1 + CO | exchange of groups with methane | 30.9 | 20.4 |
| CC1CC(CO)C(=O)O1 ⇌ CC1CC(C=O)C(=O)O1 + [H][H] | loss of hydrogen from the alcohol | 85.3 | 46.4 |
| CC1CC(CO)C(=O)O1 + ClCl ⇌ CC1CC(Cl)(CO)C(=O)O1 + Cl | chlorination of a saturated carbon | -120.6 | -118.1 |
| C=Cc1ccc(S(C)(=O)=O)s1 + O[N+](=O)[O-] ⇌ C=Cc1cc([N+](=O)[O-])c(S(C)(=O)=O)s1 + O | nitration of the aromatic ring with nitric acid | -97.1 | -89.4 |
| C=Cc1ccc(S(C)(=O)=O)s1 + C=CC=C ⇌ CS(=O)(=O)c1ccc(C2CC=CCC2)s1 | Diels-Alder reaction with 1,3-butadiene | -157.6 | -95.1 |
| C=Cc1ccc(S(C)(=O)=O)s1 + BrBr ⇌ CS(=O)(=O)c1ccc(C(Br)CBr)s1 | addition of bromine to the C=C bond | -101.7 | -52.4 |
| C=Cc1ccc(S(C)(=O)=O)s1 + ClCl ⇌ C=Cc1sc(S(C)(=O)=O)cc1Cl + Cl | chlorination of the aromatic ring | -114.2 | -112.1 |
| C=Cc1ccc(S(C)(=O)=O)s1 + Cl ⇌ CS(=O)(=O)c1ccc(CCCl)s1 | addition of hydrogen chloride to the C=C bond | -48.5 | -3.0 |
| C=Cc1ccc(S(C)(=O)=O)s1 + Br ⇌ CC(Br)c1ccc(S(C)(=O)=O)s1 | addition of hydrogen bromide to the C=C bond | -62.7 | -16.6 |
| C=Cc1ccc(S(C)(=O)=O)s1 + O[N+](=O)[O-] ⇌ C=Cc1sc(S(C)(=O)=O)cc1[N+](=O)[O-] + O | nitration of the aromatic ring with nitric acid | -105.9 | -99.7 |
| C=Cc1ccc(S(C)(=O)=O)s1 + Cl ⇌ CC(Cl)c1ccc(S(C)(=O)=O)s1 | addition of hydrogen chloride to the C=C bond | -52.9 | -7.5 |